# Electron affinities of radicals (calculated, isolated molecules, 298.15 K, ±0.5 kcal/mol)

radical	anion	electron affinity (kcal/mol)
[NH]Cc1cc(N)cc(CN)c1	[NH-]Cc1cc(N)cc(CN)c1	23.5
[NH]Cc1cc(N)cc(O)c1	[NH-]Cc1cc(N)cc(O)c1	23.9
[NH]Cc1cc(O)cc(Cc2ccccc2)c1	[NH-]Cc1cc(O)cc(Cc2ccccc2)c1	26.4
[NH]Cc1cc(N)cc(C=O)c1	[NH-]Cc1cc(N)cc(C=O)c1	29.4
[NH]c1cc(O)cc(CN)c1	[NH-]c1cc(O)cc(CN)c1	42.5
[NH]c1cc(CN)cc(CN)c1	[NH-]c1cc(CN)cc(CN)c1	42.7
[NH]c1cc(C=O)cc(CN)c1	[NH-]c1cc(C=O)cc(CN)c1	49.9
NCc1cc(N)cc([O])c1	NCc1cc(N)cc([O-])c1	52.8
NCc1cc([O])cc(Cc2ccccc2)c1	NCc1cc([O-])cc(Cc2ccccc2)c1	56.6